A relaxed molecule, computed positions (Å). Atoms in the order of the SMILES, hydrogens last

| atom | x (Å) | y (Å) | z (Å) |
| --- | --- | --- | --- |
| N1 | 0.78 | 2.44 | -2.09 |
| C2 | 0.77 | 1.84 | -1.10 |
| C3 | 0.71 | 0.99 | 0.09 |
| C4 | -0.19 | -0.23 | -0.17 |
| O5 | 0.24 | -0.95 | -1.31 |
| Si6 | -0.09 | -1.47 | 1.28 |
| C7 | -1.59 | 0.22 | -0.31 |
| N8 | -2.69 | 0.55 | -0.38 |
| H9 | 1.72 | 0.65 | 0.31 |
| H10 | 0.35 | 1.57 | 0.93 |
| H11 | 0.16 | -0.39 | -2.09 |
| H12 | -0.51 | -0.76 | 2.50 |
| H13 | 1.32 | -1.88 | 1.38 |
| H14 | -0.98 | -2.60 | 0.99 |

Bonds of each atom but hydrogen, with their lengths:
N1: C2 1.16
C2: N1 1.16, C3 1.46
C3: C2 1.46, C4 1.54, H9 1.09, H10 1.08
C4: C3 1.54, O5 1.42, Si6 1.91, C7 1.48
O5: C4 1.42, H11 0.96
Si6: C4 1.91, H12 1.47, H13 1.47, H14 1.47
C7: C4 1.48, N8 1.15
N8: C7 1.15

Triple bonds: N1#C2, C7#N8

SMILES: N#CC[C@@](O)([SiH3])C#N